# Effects of one substituent, calculated (isolated molecules, 298.15 K, machine-learned potential, ±0.02 eV)

## Bond dissociation enthalpy

substituent: molecule; product; bond dissociation enthalpy (eV)
- isopropyl: CCC(NC(=O)c1ccccc1)C(C)C; CCC(NC(=O)c1cc[c]cc1)C(C)C + [H]; 4.869
- acetoxy: CCC(NC(=O)c1ccccc1)OC(C)=O; CCC(NC(=O)c1cc[c]cc1)OC(C)=O + [H]; 4.886
- aminomethyl: CCC(CN)NC(=O)c1ccccc1; CCC(CN)NC(=O)c1cc[c]cc1 + [H]; 4.888
- cyclopropyl: CCC(NC(=O)c1ccccc1)C1CC1; CCC(NC(=O)c1cc[c]cc1)C1CC1 + [H]; 4.890
- ethyl: CCC(CC)NC(=O)c1ccccc1; CCC(CC)NC(=O)c1cc[c]cc1 + [H]; 4.891
- acetamido: CCC(NC(C)=O)NC(=O)c1ccccc1; CCC(NC(C)=O)NC(=O)c1cc[c]cc1 + [H]; 4.891
- tert-butyl: CCC(NC(=O)c1ccccc1)C(C)(C)C; CCC(NC(=O)c1cc[c]cc1)C(C)(C)C + [H]; 4.892
- phenyl: CCC(NC(=O)c1ccccc1)c1ccccc1; CCC(NC(=O)c1cc[c]cc1)c1ccccc1 + [H]; 4.892
- acetyl: CCC(NC(=O)c1ccccc1)C(C)=O; CCC(NC(=O)c1cc[c]cc1)C(C)=O + [H]; 4.892
- dimethylamino: CCC(NC(=O)c1ccccc1)N(C)C; CCC(NC(=O)c1cc[c]cc1)N(C)C + [H]; 4.893
- methyl: CCC(C)NC(=O)c1ccccc1; CCC(C)NC(=O)c1cc[c]cc1 + [H]; 4.893
- H: CCCNC(=O)c1ccccc1; CCCNC(=O)c1cc[c]cc1 + [H]; 4.893
- vinyl: C=CC(CC)NC(=O)c1ccccc1; C=CC(CC)NC(=O)c1cc[c]cc1 + [H]; 4.893
- methoxycarbonyl: CCC(NC(=O)c1ccccc1)C(=O)OC; CCC(NC(=O)c1cc[c]cc1)C(=O)OC + [H]; 4.894
- formyl: CCC(C=O)NC(=O)c1ccccc1; CCC(C=O)NC(=O)c1cc[c]cc1 + [H]; 4.894
- carboxy: CCC(NC(=O)c1ccccc1)C(=O)O; CCC(NC(=O)c1cc[c]cc1)C(=O)O + [H]; 4.894
- ethynyl: C#CC(CC)NC(=O)c1ccccc1; C#CC(CC)NC(=O)c1cc[c]cc1 + [H]; 4.894
- methoxy: CCC(NC(=O)c1ccccc1)OC; CCC(NC(=O)c1cc[c]cc1)OC + [H]; 4.895
- hydroxy: CCC(O)NC(=O)c1ccccc1; CCC(O)NC(=O)c1cc[c]cc1 + [H]; 4.895
- amino: CCC(N)NC(=O)c1ccccc1; CCC(N)NC(=O)c1cc[c]cc1 + [H]; 4.896
- hydroxymethyl: CCC(CO)NC(=O)c1ccccc1; CCC(CO)NC(=O)c1cc[c]cc1 + [H]; 4.897
- trifluoromethyl: CCC(NC(=O)c1ccccc1)C(F)(F)F; CCC(NC(=O)c1cc[c]cc1)C(F)(F)F + [H]; 4.898
- fluoro: CCC(F)NC(=O)c1ccccc1; CCC(F)NC(=O)c1cc[c]cc1 + [H]; 4.898
- chloro: CCC(Cl)NC(=O)c1ccccc1; CCC(Cl)NC(=O)c1cc[c]cc1 + [H]; 4.898
- bromo: CCC(Br)NC(=O)c1ccccc1; CCC(Br)NC(=O)c1cc[c]cc1 + [H]; 4.899
- methylthio: CCC(NC(=O)c1ccccc1)SC; CCC(NC(=O)c1cc[c]cc1)SC + [H]; 4.899
- nitro: CCC(NC(=O)c1ccccc1)[N+](=O)[O-]; CCC(NC(=O)c1cc[c]cc1)[N+](=O)[O-] + [H]; 4.900
- cyano: CCC(C#N)NC(=O)c1ccccc1; CCC(C#N)NC(=O)c1cc[c]cc1 + [H]; 4.900
- methylsulfonyl: CCC(NC(=O)c1ccccc1)S(C)(=O)=O; CCC(NC(=O)c1cc[c]cc1)S(C)(=O)=O + [H]; 4.900
- mercapto: CCC(S)NC(=O)c1ccccc1; CCC(S)NC(=O)c1cc[c]cc1 + [H]; 4.901
- carbamoyl: CCC(NC(=O)c1ccccc1)C(N)=O; CCC(NC(=O)c1cc[c]cc1)C(N)=O + [H]; 4.905

## Deprotonation enthalpy

substituent: molecule; product; deprotonation enthalpy (eV)
- carbamoyl: CC(=O)NCC(O)CC(N)=O; CC(=O)NCC([O-])CC(N)=O; 15.056
- nitro: CC(=O)NCC(O)C[N+](=O)[O-]; CC(=O)NCC([O-])C[N+](=O)[O-]; 15.189
- cyano: CC(=O)NCC(O)CC#N; CC(=O)NCC([O-])CC#N; 15.192
- methylsulfonyl: CC(=O)NCC(O)CS(C)(=O)=O; CC(=O)NCC([O-])CS(C)(=O)=O; 15.264
- bromo: CC(=O)NCC(O)CBr; CC(=O)NCC([O-])CBr; 15.275
- acetyl: CC(=O)CC(O)CNC(C)=O; CC(=O)CC([O-])CNC(C)=O; 15.292
- chloro: CC(=O)NCC(O)CCl; CC(=O)NCC([O-])CCl; 15.326
- trifluoromethyl: CC(=O)NCC(O)CC(F)(F)F; CC(=O)NCC([O-])CC(F)(F)F; 15.332
- formyl: CC(=O)NCC(O)CC=O; CC(=O)NCC([O-])CC=O; 15.333
- hydroxymethyl: CC(=O)NCC(O)CCO; CC(=O)NCC([O-])CCO; 15.360
- mercapto: CC(=O)NCC(O)CS; CC(=O)NCC([O-])CS; 15.396
- fluoro: CC(=O)NCC(O)CF; CC(=O)NCC([O-])CF; 15.412
- acetoxy: CC(=O)NCC(O)COC(C)=O; CC(=O)NCC([O-])COC(C)=O; 15.426
- tert-butyl: CC(=O)NCC(O)CC(C)(C)C; CC(=O)NCC([O-])CC(C)(C)C; 15.438
- benzyl: CC(=O)NCC(O)CCc1ccccc1; CC(=O)NCC([O-])CCc1ccccc1; 15.464
- methoxycarbonyl: COC(=O)CC(O)CNC(C)=O; COC(=O)CC([O-])CNC(C)=O; 15.495
- phenyl: CC(=O)NCC(O)Cc1ccccc1; CC(=O)NCC([O-])Cc1ccccc1; 15.502
- isopropyl: CC(=O)NCC(O)CC(C)C; CC(=O)NCC([O-])CC(C)C; 15.508
- ethynyl: C#CCC(O)CNC(C)=O; C#CCC([O-])CNC(C)=O; 15.516
- acetamido: CC(=O)NCC(O)CNC(C)=O; CC(=O)NCC([O-])CNC(C)=O; 15.517
- hydroxy: CC(=O)NCC(O)CO; CC(=O)NCC([O-])CO; 15.536
- methylthio: CSCC(O)CNC(C)=O; CSCC([O-])CNC(C)=O; 15.554
- aminomethyl: CC(=O)NCC(O)CCN; CC(=O)NCC([O-])CCN; 15.560
- vinyl: C=CCC(O)CNC(C)=O; C=CCC([O-])CNC(C)=O; 15.570
- ethyl: CCCC(O)CNC(C)=O; CCCC([O-])CNC(C)=O; 15.584
- cyclopropyl: CC(=O)NCC(O)CC1CC1; CC(=O)NCC([O-])CC1CC1; 15.592
- dimethylamino: CC(=O)NCC(O)CN(C)C; CC(=O)NCC([O-])CN(C)C; 15.600
- methyl: CCC(O)CNC(C)=O; CCC([O-])CNC(C)=O; 15.611
- H: CC(=O)NCC(C)O; CC(=O)NCC(C)[O-]; 15.634
- methoxy: COCC(O)CNC(C)=O; COCC([O-])CNC(C)=O; 15.686

## Proton affinity

substituent: molecule; product; proton affinity (eV)
- trifluoromethyl: NC(C(=O)OCC1CC1)C(F)(F)F; NC(C(=[OH+])OCC1CC1)C(F)(F)F; 8.433
- nitro: NC(C(=O)OCC1CC1)[N+](=O)[O-]; NC(C(=[OH+])OCC1CC1)[N+](=O)[O-]; 8.500
- cyano: N#CC(N)C(=O)OCC1CC1; N#CC(N)C(=[OH+])OCC1CC1; 8.677
- fluoro: NC(F)C(=O)OCC1CC1; NC(F)C(=[OH+])OCC1CC1; 8.686
- bromo: NC(Br)C(=O)OCC1CC1; NC(Br)C(=[OH+])OCC1CC1; 8.723
- chloro: NC(Cl)C(=O)OCC1CC1; NC(Cl)C(=[OH+])OCC1CC1; 8.738
- methylsulfonyl: CS(=O)(=O)C(N)C(=O)OCC1CC1; CS(=O)(=O)C(N)C(=[OH+])OCC1CC1; 8.854
- hydroxy: NC(O)C(=O)OCC1CC1; NC(O)C(=[OH+])OCC1CC1; 8.924
- mercapto: NC(S)C(=O)OCC1CC1; NC(S)C(=[OH+])OCC1CC1; 9.034
- formyl: NC(C=O)C(=O)OCC1CC1; NC(C=O)C(=[OH+])OCC1CC1; 9.038
- carboxy: NC(C(=O)O)C(=O)OCC1CC1; NC(C(=O)O)C(=[OH+])OCC1CC1; 9.059
- methoxy: COC(N)C(=O)OCC1CC1; COC(N)C(=[OH+])OCC1CC1; 9.081
- methylthio: CSC(N)C(=O)OCC1CC1; CSC(N)C(=[OH+])OCC1CC1; 9.117
- acetoxy: CC(=O)OC(N)C(=O)OCC1CC1; CC(=O)OC(N)C(=[OH+])OCC1CC1; 9.124
- ethynyl: C#CC(N)C(=O)OCC1CC1; C#CC(N)C(=[OH+])OCC1CC1; 9.138
- amino: NC(N)C(=O)OCC1CC1; NC(N)C(=[OH+])OCC1CC1; 9.201
- H: NCC(=O)OCC1CC1; NCC(=[OH+])OCC1CC1; 9.201
- methoxycarbonyl: COC(=O)C(N)C(=O)OCC1CC1; COC(=O)C(N)C(=[OH+])OCC1CC1; 9.217
- vinyl: C=CC(N)C(=O)OCC1CC1; C=CC(N)C(=[OH+])OCC1CC1; 9.251
- dimethylamino: CN(C)C(N)C(=O)OCC1CC1; CN(C)C(N)C(=[OH+])OCC1CC1; 9.279
- methyl: CC(N)C(=O)OCC1CC1; CC(N)C(=[OH+])OCC1CC1; 9.292
- hydroxymethyl: NC(CO)C(=O)OCC1CC1; NC(CO)C(=[OH+])OCC1CC1; 9.306
- ethyl: CCC(N)C(=O)OCC1CC1; CCC(N)C(=[OH+])OCC1CC1; 9.335
- cyclopropyl: NC(C(=O)OCC1CC1)C1CC1; NC(C(=[OH+])OCC1CC1)C1CC1; 9.369
- phenyl: NC(C(=O)OCC1CC1)c1ccccc1; NC(C(=[OH+])OCC1CC1)c1ccccc1; 9.370
- tert-butyl: CC(C)(C)C(N)C(=O)OCC1CC1; CC(C)(C)C(N)C(=[OH+])OCC1CC1; 9.387
- isopropyl: CC(C)C(N)C(=O)OCC1CC1; CC(C)C(N)C(=[OH+])OCC1CC1; 9.405
- benzyl: NC(Cc1ccccc1)C(=O)OCC1CC1; NC(Cc1ccccc1)C(=[OH+])OCC1CC1; 9.413